Calculated bond dissociation enthalpies (gas phase, 298.15 K, machine-learned potential, ±2 kJ/mol)

CC(CN)CCCl:

| bond | radicals formed | bond dissociation enthalpy (kJ/mol) |
| --- | --- | --- |
| C-H | [CH2]C(CN)CCCl + [H] (hydrogen atom) | 423 |
| N-H | CC(C[NH])CCCl + [H] (hydrogen atom) | 415 |
| C-H | CC([CH]CCl)CN + [H] (hydrogen atom) | 413 |
| C-H | CC(CN)C[CH]Cl + [H] (hydrogen atom) | 407 |
| C-H | C[C](CN)CCCl + [H] (hydrogen atom) | 405 |
| C-H | CC([CH]N)CCCl + [H] (hydrogen atom) | 382 |
| C-C | [CH2]C(C)CN + [CH2]Cl | 372 |
| C-C | [CH3] (methyl radical) + NC[CH]CCCl | 371 |
| C-C | C[CH]CN + [CH2]CCl | 370 |
| C-N | [CH2]C(C)CCCl + [NH2] (amino radical) | 360 |
| C-Cl | [CH2]CC(C)CN + [Cl] (chlorine atom) | 358 |
| C-C | C[CH]CCCl + [CH2]N | 340 |

O=S(=O)(CS)NCC(F)(F)F:

| bond | radicals formed | bond dissociation enthalpy (kJ/mol) |
| --- | --- | --- |
| C-F | O=S(=O)(CS)NC[C](F)F + [F] (fluorine atom) | 534 |
| N-H | O=S(=O)(CS)[N]CC(F)(F)F + [H] (hydrogen atom) | 434 |
| C-H | O=S(=O)(CS)N[CH]C(F)(F)F + [H] (hydrogen atom) | 404 |
| C-C | [CH2]NS(=O)(=O)CS + F[C](F)F | 392 |
| C-H | O=S(=O)([CH]S)NCC(F)(F)F + [H] (hydrogen atom) | 389 |
| C-N | [NH]S(=O)(=O)CS + [CH2]C(F)(F)F | 380 |
| S-H | O=S(=O)(C[S])NCC(F)(F)F + [H] (hydrogen atom) | 371 |
| C-S | [CH2]S(=O)(=O)NCC(F)(F)F + [SH] (sulfanyl radical) | 320 |
| N-S | O=[S](=O)CS + [NH]CC(F)(F)F | 318 |
| C-S | O=[S](=O)NCC(F)(F)F + [CH2]S | 287 |

COC(=O)CC=CC(=O)CN:

| bond | radicals formed | bond dissociation enthalpy (kJ/mol) |
| --- | --- | --- |
| C-H | COC(=O)CC=[C]C(=O)CN + [H] (hydrogen atom) | 464 |
| C-H | COC(=O)C[C]=CC(=O)CN + [H] (hydrogen atom) | 455 |
| C-O | C[O] (methoxy radical) + NCC(=O)C=CC[C]=O | 421 |
| N-H | COC(=O)CC=CC(=O)C[NH] + [H] (hydrogen atom) | 419 |
| C-H | [CH2]OC(=O)CC=CC(=O)CN + [H] (hydrogen atom) | 417 |
| C-C | [CH2]C(=O)OC + [CH]=CC(=O)CN | 404 |
| C-C | [CH]=CCC(=O)OC + NC[C]=O | 402 |
| C-O | [CH3] (methyl radical) + NCC(=O)C=CCC([O])=O | 371 |
| C-N | [CH2]C(=O)C=CCC(=O)OC + [NH2] (amino radical) | 337 |
| C-H | COC(=O)[CH]C=CC(=O)CN + [H] (hydrogen atom) | 337 |
| C-C | COC(=O)CC=C[C]=O + [CH2]N | 322 |
| C-H | COC(=O)CC=CC(=O)[CH]N + [H] (hydrogen atom) | 317 |
| C-C | CO[C]=O + [CH2]C=CC(=O)CN | 316 |